Calculated tautomeric equilibria (isolated molecules, 298.15 K, from a machine-learned potential, ±3 kJ/mol):

tautomer A: tautomer B; ΔH (A to B) (kJ/mol); ΔG (A to B) (kJ/mol)
- C=C(O)c1cccc(C(=O)CC=O)c1: CC(=O)c1cccc(C(=O)CC=O)c1; -51.5; -52.6
- CC(=O)c1cccc(C(=O)C=CO)c1: CC(=O)c1cccc(C(=O)CC=O)c1; 18.4; 14.3
- C=C(O)c1cccc(C(O)=CC=O)c1: CC(=O)c1cccc(C(=O)CC=O)c1; -34.2; -40.3
- CC(=O)c1cccc(C(O)=CC=O)c1: CC(=O)c1cccc(C(=O)CC=O)c1; 16.1; 11.5
- C=CCNC(O)=N[SiH3]: C=CCNC(=O)N[SiH3]; -63.1; -62.8
- C=CCN=C(O)N[SiH3]: C=CCNC(=O)N[SiH3]; -65.1; -67.9